**Electron affinities of radicals, computed (isolated molecules, 298.15 K, machine-learned potential, ±0.02 eV)**

radical,anion,electron affinity (eV)
COC(=O)C(C)([NH])O,COC(=O)C(C)([NH-])O,1.767
COC(=O)C(C)(N)[O],COC(=O)C(C)(N)[O-],2.525
COC(=O)[C]1CCCN1,COC(=O)[C-]1CCCN1,0.736
COC(=O)C1CCC[N]1,COC(=O)C1CCC[N-]1,1.101
N#C[C]1CCCC(O)C1,N#C[C-]1CCCC(O)C1,1.464
N#CC1CCCC([O])C1,N#CC1CCCC([O-])C1,2.531
[NH]Cc1ccc(O)s1,[NH-]Cc1ccc(O)s1,1.247
NCc1ccc([O])s1,NCc1ccc([O-])s1,2.110